Heats of reaction, computed (gas phase, 298.15 K, machine-learned potential, ±0.03 eV)

reaction                             type                            reaction enthalpy (eV)
NCOC(=O)NCCO + O ⇌ NCO + O=C(O)NCCO  hydrolysis of the C(=O)-O bond  0.151